## Tautomers (computed, isolated molecules, 298.15 K, machine-learned potential, ±0.018 eV)

tautomer A,tautomer B,ΔH (A to B) (eV),ΔG (A to B) (eV),B at equilibrium (%)
CC(O)=C(O)C=C(O)O,CC(=O)C(O)CC(=O)O,-1.341,-1.353,>99
CC(=O)C(O)C=C(O)O,CC(=O)C(O)CC(=O)O,-0.892,-0.895,>99
CC(O)=C(O)CC(=O)O,CC(=O)C(O)CC(=O)O,-0.333,-0.338,>99
CC(O)C(O)=CC(=O)O,CC(=O)C(O)CC(=O)O,-0.093,-0.122,>99